## Conformers (computed, isolated molecules, atoms numbered as in the SMILES, hydrogens last, ±0.4 kJ/mol)

### C1C[C@@H]2CCC[C@]23CCCN[C@@H]3C1

conformer  shape                                                                                                                                   relative energy (kJ/mol)
1          C4 on C3 equatorial; C6 on C7 equatorial; C8 on C7 axial; N11 on C12 equatorial; C6 on C7 axial; C3 on C7 equatorial; C13 on C12 axial  0.0
2          differs in other angles                                                                                                                 23.2
3          differs in other angles                                                                                                                 32.0

### C1C[C@@H]2CCC[C@@]23CCN[C@H]3C1

conformer  shape                                                                       relative energy (kJ/mol)
1          C4 on C3 equatorial; C6 on C7 axial; C8 on C7 equatorial; N10 on C11 axial  0.0
2          differs in other angles                                                     12.1